Calculated positions (Å), relaxed molecules. Atoms in the order of the SMILES, hydrogens last

{"atoms": ["C", "Si", "C", "C", "C", "C", "O", "C", "O", "C", "C", "C", "C", "C", "H", "H", "H", "H", "H", "H", "H", "H", "H", "H", "H", "H", "H", "H", "H", "H", "H", "H", "H", "H"],
 "positions": [[1.477, -1.632, 1.505], [-0.006, -0.577, 1.923], [-1.529, -1.654, 2.036], [0.275, 0.294, 3.552], [-0.271, 0.748, 0.609], [-1.353, 1.759, 0.978], [-1.803, 2.332, -0.262], [-1.512, 1.502, -1.291], [-1.849, 1.752, -2.414], [-0.738, 0.292, -0.78], [0.385, -0.154, -1.699], [1.388, 0.887, -2.249], [1.458, 0.046, -3.544], [0.104, -0.589, -3.155], [1.285, -2.272, 0.643], [1.727, -2.281, 2.346], [2.354, -1.023, 1.282], [-2.422, -1.074, 2.277], [-1.718, -2.189, 1.105], [-1.403, -2.4, 2.823], [1.145, 0.95, 3.507], [0.447, -0.428, 4.352], [-0.586, 0.9, 3.836], [0.667, 1.298, 0.474], [-2.216, 1.292, 1.46], [-0.998, 2.573, 1.604], [-1.475, -0.517, -0.695], [0.943, -0.947, -1.196], [0.897, 1.842, -2.434], [2.309, 1.053, -1.695], [2.267, -0.68, -3.498], [1.511, 0.581, -4.489], [-0.727, -0.026, -3.572], [-0.035, -1.653, -3.341]]}

Bonds of each atom but hydrogen, with their lengths:
C1: Si2 1.867, H15 1.091, H16 1.091, H17 1.091
Si2: C1 1.867, C3 1.869, C4 1.868, C5 1.885
C3: Si2 1.869, H18 1.092, H19 1.090, H20 1.092
C4: Si2 1.868, H21 1.091, H22 1.091, H23 1.091
C5: Si2 1.885, C6 1.526, C10 1.535, H24 1.096
C6: C5 1.526, O7 1.438, H25 1.093, H26 1.087
O7: C6 1.438, C8 1.354
C8: O7 1.354, O9 1.199, C10 1.525
O9: C8 1.199
C10: C5 1.535, C8 1.525, C11 1.518, H27 1.098
C11: C10 1.518, C12 1.547, C14 1.545, H28 1.092
C12: C11 1.547, C13 1.546, H29 1.090, H30 1.088
C13: C12 1.546, C14 1.545, H31 1.088, H32 1.087
C14: C11 1.545, C13 1.545, H33 1.087, H34 1.089

Double bond: C8=O9

SMILES: C[Si](C)(C)[C@@H]1COC(=O)[C@H]1C1CCC1

---

{"atoms": ["N", "C", "C", "N", "C", "O", "N", "B", "O", "O", "H", "H", "H", "H", "H", "H"],
 "positions": [[-0.406, -1.571, 3.547], [-0.947, -0.978, 2.714], [-1.612, -0.191, 1.661], [-0.718, 0.172, 0.594], [-0.69, -0.591, -0.535], [-1.493, -1.475, -0.764], [0.312, -0.279, -1.453], [1.398, 0.648, -1.398], [2.31, 0.77, -2.407], [1.544, 1.453, -0.302], [-2.416, -0.785, 1.235], [-2.038, 0.701, 2.116], [0.045, 0.804, 0.771], [0.211, -0.879, -2.255], [2.185, 0.185, -3.151], [2.316, 2.016, -0.375]]}

Bonds of each atom but hydrogen, with their lengths:
N1: C2 1.157
C2: N1 1.157, C3 1.473
C3: C2 1.473, N4 1.439, H11 1.087, H12 1.088
N4: C3 1.439, C5 1.363, H13 1.006
C5: N4 1.363, O6 1.216, N7 1.394
O6: C5 1.216
N7: C5 1.394, B8 1.429, H14 1.007
B8: N7 1.429, O9 1.366, O10 1.368
O9: B8 1.366, H15 0.955
O10: B8 1.368, H16 0.958

Double bond: C5=O6
Triple bond: N1#C2

SMILES: N#CCNC(=O)NB(O)O

---

{"atoms": ["C", "S", "S", "C", "C", "F", "F", "H", "H", "H", "H", "H", "H"],
 "positions": [[2.352, 0.922, 0.356], [1.59, -0.11, -0.917], [-0.168, 0.855, -1.253], [-1.228, 0.171, 0.046], [-1.645, -1.249, -0.239], [-2.323, -1.735, 0.837], [-2.494, -1.285, -1.294], [3.314, 0.464, 0.584], [1.743, 0.94, 1.256], [2.505, 1.929, -0.02], [-2.12, 0.797, 0.087], [-0.717, 0.216, 1.004], [-0.808, -1.914, -0.447]]}

Bonds of each atom but hydrogen, with their lengths:
C1: S2 1.807, H8 1.090, H9 1.087, H10 1.086
S2: C1 1.807, S3 2.033
S3: S2 2.033, C4 1.811
C4: S3 1.811, C5 1.507, H11 1.091, H12 1.087
C5: C4 1.507, F6 1.361, F7 1.355, H13 1.089
F6: C5 1.361
F7: C5 1.355

SMILES: CSSCC(F)F

---

{"atoms": ["C", "C", "C", "C", "C", "N", "N", "C", "H", "H", "H", "H", "H", "H", "H", "H", "H", "H"],
 "positions": [[-3.377, -1.657, -0.188], [-2.167, -1.051, 0.362], [-1.17, -0.566, 0.836], [0.044, 0.052, 1.372], [1.004, 0.528, 0.304], [0.414, 1.142, -0.781], [2.255, 0.412, 0.518], [3.136, 0.943, -0.506], [-3.372, -2.734, -0.033], [-4.265, -1.246, 0.288], [-3.45, -1.471, -1.258], [-0.235, 0.911, 1.986], [0.589, -0.642, 2.007], [0.985, 1.274, -1.595], [-0.533, 0.86, -0.973], [3.001, 2.021, -0.641], [2.974, 0.459, -1.477], [4.168, 0.763, -0.22]]}

Bonds of each atom but hydrogen, with their lengths:
C1: C2 1.461, H9 1.088, H10 1.088, H11 1.088
C2: C1 1.461, C3 1.206
C3: C2 1.206, C4 1.464
C4: C3 1.464, C5 1.513, H12 1.092, H13 1.087
C5: C4 1.513, N6 1.379, N7 1.274
N6: C5 1.379, H14 1.003, H15 1.007
N7: C5 1.274, C8 1.451
C8: N7 1.451, H16 1.095, H17 1.097, H18 1.086

Double bond: C5=N7
Triple bond: C2#C3

SMILES: CC#CC/C(N)=N/C